## Deprotonation enthalpies, computed (isolated molecules, 298.15 K, ±1.8 kJ/mol)

### CN=NCCO

| ion formed | atom | deprotonation enthalpy (kJ/mol) |
| --- | --- | --- |
| CN=NCC[O-] | O | 1561.8 |

### CN=NCNC(C)=O

| ion formed | atom | deprotonation enthalpy (kJ/mol) |
| --- | --- | --- |
| CN=NC[N-]C(C)=O | N | 1491.7 |
| [CH2-]C(=O)NCN=NC | C | 1569.8 |

### CN=NCS(C)=O

| ion formed | atom | deprotonation enthalpy (kJ/mol) |
| --- | --- | --- |
| CN=N[CH-]S(C)=O | C | 1469.4 |
| [CH2-]S(=O)CN=NC | C | 1553.8 |